# Enthalpies of isomers, computed (gas phase, 298.15 K)

## C18H22N2O3S (±0.3 kcal/mol)

isomer,enthalpy above the lowest of these (kcal/mol)
O=[N+]([O-])C#CCc1cc(S[C@@H]2CCCC[C@@H]3COCC[C@H]32)ccn1,0.0
O=[N+]([O-])C#CCc1cc(S[C@@H]2CCCC[C@H]3COCC[C@@H]32)ccn1,0.3
O=[N+]([O-])C#CCc1cc(S[C@@H]2CCCC[C@@H]3COCC[C@@H]32)ccn1,1.8
O=[N+]([O-])C#CCc1cc(S[C@@H]2CCCC[C@H]3COCC[C@H]32)ccn1,4.3

## C11H9F3N2O (±0.7 kcal/mol)

isomer,enthalpy above the lowest of these (kcal/mol)
CC(=O)Nc1ccc2c(C(F)(F)F)c[nH]c2c1,0.0
N#C[C@@H](Cc1ccc(C(F)(F)F)cc1)C(N)=O,7.3
N#Cc1ccc(CN(C=O)CC(F)(F)F)cc1,20.8
N#CCC(=N)OCc1ccc(C(F)(F)F)cc1,30.9
FC(F)(F)Oc1cc(Cc2ccccc2)[nH]n1,31.8
N#C[C@@](N)(C=O)Cc1ccc(C(F)(F)F)cc1,32.7

## C8H13NO2 (±0.2 kcal/mol)

isomer,enthalpy above the lowest of these (kcal/mol)
COC[C@@H]1NC(=O)[C@H]1C1CC1,0.0
COC[C@@H]1NC(=O)[C@@H]1C1CC1,0.6

## C6H10ClNO3 (±0.5 kcal/mol)

isomer,enthalpy above the lowest of these (kcal/mol)
CC(=O)OCC(=O)N(C)CCl,0.0
COC(=O)CC(=O)N(C)CCl,1.0

## C9H13F3 (±0.2 kcal/mol)

isomer,enthalpy above the lowest of these (kcal/mol)
CC[C@@H]1C=CCC[C@H]1C(F)(F)F,0.0
CC[C@@H]1C=CCC[C@@H]1C(F)(F)F,0.5

## C6H10ClNO2 (±0.2 kcal/mol)

isomer,enthalpy above the lowest of these (kcal/mol)
CC(=O)N/C=C\[C@@H](O)CCl,0.0
CC(=O)N/C=C/[C@@H](O)CCl,2.3

## C11H12ClN3O3S (±0.3 kcal/mol)

isomer,enthalpy above the lowest of these (kcal/mol)
O=C(Nc1ccccc1)[C@@]1([N+](=O)[O-])CCN[C@H](Cl)S1,0.0
O=C(Nc1ccccc1)[C@@]1([N+](=O)[O-])CCN[C@@H](Cl)S1,1.1

## C12H9F2NO2 (±0.3 kcal/mol)

isomer,enthalpy above the lowest of these (kcal/mol)
N#Cc1ccc(CC(=O)/C=C(\O)C(F)F)cc1,0.0
N#Cc1ccc(CC(=O)/C=C(/O)C(F)F)cc1,8.1